# Bond strengths of CC(=O)NC(C)=O, calculated (isolated molecules, 298.15 K, machine-learned potential, ±0.019 eV)

bond	radicals formed	bond dissociation enthalpy (eV)
C-C	[CH3] (methyl radical) + CC(=O)N[C]=O	3.820
C-H	[CH2]C(=O)NC(C)=O + [H] (hydrogen atom)	4.263
C-N	C[C]=O (acetyl radical) + CC([NH])=O	4.332
N-H	CC(=O)[N]C(C)=O + [H] (hydrogen atom)	4.923